## Conformers (computed, gas phase, atoms numbered as in the SMILES, hydrogens last, ±0.004 eV)

### O=C(Nc1csnn1)c1ccccc1

conformer  shape                                                 ΔE (eV)
1          O1-C2-N3-C4 0°; C2-N3-C4-C5 3°; O1-C2-C9-C10 -158°    0.000
2          O1-C2-N3-C4 -155°; C2-N3-C4-C5 10°; O1-C2-C9-C10 41°  0.268
3          O1-C2-N3-C4 177°; C2-N3-C4-C5 1°; O1-C2-C9-C10 -86°   0.322

### O=C(Nc1csnn1)c1cccnc1

conformer  shape                                                   ΔE (eV)
1          O1-C2-N3-C4 -1°; C2-N3-C4-C5 -1°; O1-C2-C9-C10 -18°     0.000
2          O1-C2-N3-C4 1°; C2-N3-C4-C5 3°; O1-C2-C9-C10 -153°      0.027
3          O1-C2-N3-C4 156°; C2-N3-C4-C5 -13°; O1-C2-C9-C10 -38°   0.276
4          O1-C2-N3-C4 -157°; C2-N3-C4-C5 17°; O1-C2-C9-C10 -134°  0.287

### O=C(Nc1csnn1)c1ncnc(CCO)n1

conformer  shape                                                                                                                              ΔE (eV)
1          O1-C2-N3-C4 0°; C2-N3-C4-C5 0°; O1-C2-C9-N10 -177°; N12-C13-C14-C15 -165°; C13-C14-C15-O16 -68°; hydrogen bond O16-H···N17 2.16 Å  0.000
2          O1-C2-N3-C4 -1°; C2-N3-C4-C5 2°; O1-C2-C9-N10 -179°; N12-C13-C14-C15 16°; C13-C14-C15-O16 -68°; hydrogen bond O16-H···N12 2.16 Å   0.048
3          O1-C2-N3-C4 0°; C2-N3-C4-C5 1°; O1-C2-C9-N10 1°; N12-C13-C14-C15 16°; C13-C14-C15-O16 -68°; hydrogen bond O16-H···N12 2.15 Å       0.049
4          O1-C2-N3-C4 0°; C2-N3-C4-C5 0°; O1-C2-C9-N10 179°; N12-C13-C14-C15 130°; C13-C14-C15-O16 -62°                                      0.100
5          O1-C2-N3-C4 -1°; C2-N3-C4-C5 0°; O1-C2-C9-N10 2°; N12-C13-C14-C15 58°; C13-C14-C15-O16 61°                                         0.113